**Conformers (computed, isolated molecules, atoms numbered as in the SMILES, hydrogens last, ±0.1 kcal/mol)**

**C1CN[C@H]2CCCc3nsnc3[C@@H]2C1**

conformer	shape	energy above the lowest (kcal/mol)
1	C5 on C4 equatorial; C12 on C13 equatorial	0.00
2	C5 on C4 equatorial; C12 on C13 equatorial	2.82
3	differs in other angles	3.72
4	differs in other angles	5.18
5	differs in other angles	5.60

**O=[N+]([O-])C/N=C/c1ccc([N+](=O)[O-])cc1**

conformer	shape	energy above the lowest (kcal/mol)
1	O1-N2-C4-N5 45°; N2-C4-N5-C6 -110°; N5-C6-C7-C8 179°; C9-C10-N11-O12 179°	0.00
2	O1-N2-C4-N5 129°; N2-C4-N5-C6 106°; N5-C6-C7-C8 -179°; C9-C10-N11-O12 -179°	0.02
3	O1-N2-C4-N5 -47°; N2-C4-N5-C6 101°; N5-C6-C7-C8 0°; C9-C10-N11-O12 0°	0.04
4	O1-N2-C4-N5 -88°; N2-C4-N5-C6 178°; N5-C6-C7-C8 -179°; C9-C10-N11-O12 -179°	1.75

**C=CCCC(C)(O)O**

conformer	shape	energy above the lowest (kcal/mol)
1	C1-C2-C3-C4 -121°; C2-C3-C4-C5 69°; C3-C4-C5-C6 174°; C4-C5-O7-H19 -178°; C4-C5-O8-H20 54°	0.00
2	C1-C2-C3-C4 -118°; C2-C3-C4-C5 -174°; C3-C4-C5-C6 -61°; C4-C5-O7-H19 179°; C4-C5-O8-H20 -56°	1.17
3	C1-C2-C3-C4 -118°; C2-C3-C4-C5 -175°; C3-C4-C5-C6 -177°; C4-C5-O7-H19 180°; C4-C5-O8-H20 60°	1.23
4	C1-C2-C3-C4 -1°; C2-C3-C4-C5 -178°; C3-C4-C5-C6 -62°; C4-C5-O7-H19 -57°; C4-C5-O8-H20 179°	1.45
5	C1-C2-C3-C4 9°; C2-C3-C4-C5 82°; C3-C4-C5-C6 176°; C4-C5-O7-H19 46°; C4-C5-O8-H20 -176°	1.85

**O=C(CO)CC(=O)c1ccc(F)cc1**

conformer	shape	energy above the lowest (kcal/mol)
1	O1-C2-C3-O4 -4°; C2-C3-O4-H17 5°; O1-C2-C5-C6 97°; C2-C5-C6-O7 93°; C5-C6-C8-C9 11°; hydrogen bond O4-H···O1 2.06 Å	0.00
2	O1-C2-C3-O4 -5°; C2-C3-O4-H17 6°; O1-C2-C5-C6 100°; C2-C5-C6-O7 95°; C5-C6-C8-C9 9°; hydrogen bond O4-H···O1 2.05 Å	0.00
3	O1-C2-C3-O4 176°; C2-C3-O4-H17 -68°; O1-C2-C5-C6 -107°; C2-C5-C6-O7 -21°; C5-C6-C8-C9 7°; hydrogen bond O4-H···O7 2.05 Å	0.91